Reaction thermochemistry, computed (isolated molecules, 298.15 K, machine-learned potential, ±0.03 eV)

| reaction | reaction enthalpy (eV) |
| --- | --- |
| CC1CCN(O)C(=O)C1 + ClCl (chlorine) ⇌ CC1CCN(O)C(=O)C1Cl + Cl (hydrogen chloride) | -1.152 |
| CC1CCN(O)C(=O)C1 + ClCl (chlorine) ⇌ O=C1CC(CCl)CCN1O + Cl (hydrogen chloride) | -1.213 |
| CC(N)O[N+](=O)[O-] + ClCl (chlorine) ⇌ NC(CCl)O[N+](=O)[O-] + Cl (hydrogen chloride) | -1.066 |
| CC(N)O[N+](=O)[O-] + O (water) ⇌ CC(N)O + O[N+](=O)[O-] (nitric acid) | 0.326 |
| CC(N)O[N+](=O)[O-] + ClCl (chlorine) ⇌ CC(N)(Cl)O[N+](=O)[O-] + Cl (hydrogen chloride) | -1.142 |
| CC(N)O[N+](=O)[O-] + C (methane) ⇌ CC (ethane) + NCO[N+](=O)[O-] | 0.320 |
| COc1ccc(C=O)cn1 + OO (hydrogen peroxide) ⇌ COc1ccc(C(=O)O)cn1 + O (water) | -3.776 |
| COc1ccc(C=O)cn1 + CO (methanol) ⇌ COc1ccc(C(O)OC)cn1 | -0.319 |
| COc1ccc(C=O)cn1 + ClCl (chlorine) ⇌ O=Cc1ccc(OCCl)nc1 + Cl (hydrogen chloride) | -1.244 |
| COc1ccc(C=O)cn1 + NO (hydroxylamine) ⇌ COc1ccc(C=NO)cn1 + O (water) | -0.452 |